Electron affinities of radicals, computed (isolated molecules, 298.15 K, from a machine-learned potential, ±0.02 eV)

radical           anion              electron affinity (eV)
CC([O])C(O)C(F)F  CC([O-])C(O)C(F)F  2.849
CC(O)C([O])C(F)F  CC(O)C([O-])C(F)F  3.011
CC([O])C(O)C=O    CC([O-])C(O)C=O    2.945
CC(O)[C](O)C=O    CC(O)[C-](O)C=O    1.762
CC(O)C([O])C=O    CC(O)C([O-])C=O    2.989
CC([O])C(O)CC#N   CC([O-])C(O)CC#N   3.028
CC(O)C([O])CC#N   CC(O)C([O-])CC#N   3.097
CC(O)C(O)[CH]C#N  CC(O)C(O)[CH-]C#N  2.206
CC([O])C(O)CCO    CC([O-])C(O)CCO    2.840
CC(O)C([O])CCO    CC(O)C([O-])CCO    3.126